Calculated positions (Å), relaxed molecules. Atoms in the order of the SMILES, hydrogens last

NC[C@H]1CC[C@@H](CCl)C1=O

Double bond: C9=O10

C6 [C@@H]: H20, C7, C9 clockwise seen from C5

atom x y z
N1 1.697 -2.515 -0.787
C2 1.808 -1.069 -0.623
C3 0.769 -0.570 0.362
C4 0.899 0.891 0.789
C5 -0.491 1.270 1.327
C6 -1.493 0.456 0.496
C7 -2.292 1.226 -0.535
Cl8 -1.232 2.152 -1.644
C9 -0.649 -0.632 -0.175
O10 -1.065 -1.378 -1.030
H11 0.810 -2.727 -1.229
H12 2.425 -2.853 -1.401
H13 1.691 -0.507 -1.559
H14 2.799 -0.843 -0.229
H15 0.787 -1.216 1.248
H16 1.684 1.037 1.529
H17 1.138 1.502 -0.083
H18 -0.678 2.341 1.258
H19 -0.568 0.987 2.377
H20 -2.227 -0.051 1.129
H21 -2.948 1.952 -0.065
H22 -2.866 0.545 -1.156

CS(=O)(=O)C[C@H](S)C#N

Double bonds: S2=O3, S2=O4
Triple bond: C8#N9

C6 [C@H]: H15, S7, C8 anticlockwise seen from C5

atom x y z
C1 0.732 -1.430 -1.365
S2 1.289 0.143 -0.797
O3 2.685 0.036 -0.501
O4 0.808 1.150 -1.699
C5 0.464 0.418 0.771
C6 -0.942 0.996 0.638
S7 -1.553 1.679 2.210
C8 -1.886 0.017 0.104
N9 -2.593 -0.803 -0.305
H10 1.235 -1.578 -2.318
H11 1.042 -2.192 -0.655
H12 -0.345 -1.421 -1.500
H13 1.107 1.144 1.266
H14 0.481 -0.509 1.344
H15 -0.906 1.845 -0.045
H16 -1.619 0.507 2.854

O=C1N[C@H](Cc2ccccc2)[C@@H]1Cl

Double bond: O1=C2
Aromatic bonds: C6:C7, C6:C11, C7:C8, C8:C9, C9:C10, C10:C11

C4 [C@H]: H15, C5, C12 anticlockwise seen from N3

atom x y z
O1 4.182 -0.996 -0.424
C2 3.145 -0.441 -0.657
N3 2.081 -0.061 0.111
C4 1.261 0.465 -0.983
C5 -0.035 -0.291 -1.219
C6 -0.958 -0.126 -0.042
C7 -1.787 0.991 0.063
C8 -2.596 1.174 1.178
C9 -2.583 0.239 2.208
C10 -1.762 -0.879 2.114
C11 -0.956 -1.059 0.994
C12 2.471 0.157 -1.910
Cl13 2.226 -0.949 -3.257
H14 1.912 -0.130 1.101
H15 1.065 1.534 -0.887
H16 -0.500 0.090 -2.130
H17 0.192 -1.344 -1.379
H18 -1.806 1.718 -0.740
H19 -3.237 2.041 1.242
H20 -3.213 0.378 3.076
H21 -1.754 -1.613 2.907
H22 -0.326 -1.936 0.918
H23 2.977 1.041 -2.286